Reaction thermochemistry (computed, gas phase, 298.15 K, ±0.7 kcal/mol)

reaction: heat of reaction (kcal/mol)
COc1cnc(CO)cn1 + chlorine, ClCl -> COc1ncc(CO)nc1Cl + hydrogen chloride, Cl: -29.0
CC(=O)Nc1cncc(F)c1 + chlorine, ClCl -> O=C(CCl)Nc1cncc(F)c1 + hydrogen chloride, Cl: -26.5
COC1CC(C(C)=O)C(=O)O1 + hydrogen, [H][H] -> COC1CC(C(C)O)C(=O)O1: -16.6
CC(C)(C)CNC(=O)CCN + chlorine, ClCl -> CC(C)(CCl)CNC(=O)CCN + hydrogen chloride, Cl: -28.3
C=C(C)C=C(C)O + 1,3-butadiene, C=CC=C -> C=C(C)C1CC=CCC1(C)O: -33.4
O=C(Nc1ccccc1)NS(=O)(=O)c1nnsc1OC(F)(F)F + water, O -> aniline, Nc1ccccc1 + O=C(O)NS(=O)(=O)c1nnsc1OC(F)(F)F: 6.1
CC(=O)OCOC(=O)C(O)C(C)=O -> CC(=O)OCOC(=O)C(=O)C(C)=O + hydrogen, [H][H]: 26.9
NC(=O)c1cnc(-c2ccccc2)nc1 + chlorine, ClCl -> NC(=O)c1cnc(-c2cccc(Cl)c2)nc1 + hydrogen chloride, Cl: -29.3
O=C(COC(F)(F)F)NCc1cccs1 + methane, C -> CC(=O)NCc1cccs1 + COC(F)(F)F: 3.0
OB(O)C1C=CCCC1 + hydrogen chloride, Cl -> OB(O)C1CCCC(Cl)C1: -15.3